Calculated enthalpies of homolysis (gas phase, 298.15 K, ±0.02 eV):

N#CCN1C(=O)CC(=O)NC1=O

bond  radicals formed                                 enthalpy of homolysis (eV)
N-H   N#CCN1C(=O)CC(=O)[N]C1=O + hydrogen atom, [H]   5.222
C-C   [C]#N + [CH2]N1C(=O)CC(=O)NC1=O                 4.833
C-N   [CH2]C#N + O=C1CC(=O)NC(=O)[N]1                 4.046
C-H   N#C[CH]N1C(=O)CC(=O)NC1=O + hydrogen atom, [H]  4.028
C-H   N#CCN1C(=O)[CH]C(=O)NC1=O + hydrogen atom, [H]  3.982

N#Cc1ccc(N2C(=O)CC(=O)NC2=O)cc1

bond  radicals formed                                          enthalpy of homolysis (eV)
C-C   [C]#N + O=C1CC(=O)N(c2cc[c]cc2)C(=O)N1                   5.775
N-H   N#Cc1ccc(N2C(=O)CC(=O)[N]C2=O)cc1 + hydrogen atom, [H]   5.169
C-H   N#Cc1[c]cc(N2C(=O)CC(=O)NC2=O)cc1 + hydrogen atom, [H]   4.990
C-H   N#Cc1c[c]c(N2C(=O)CC(=O)NC2=O)cc1 + hydrogen atom, [H]   4.979
C-N   N#Cc1cc[c]cc1 + O=C1CC(=O)NC(=O)[N]1                     4.959
C-H   N#Cc1ccc(N2C(=O)[CH]C(=O)NC2=O)cc1 + hydrogen atom, [H]  3.970

NC(=O)N1C(=O)CC(=O)NC1=O

bond  radicals formed                                   enthalpy of homolysis (eV)
N-H   NC(=O)N1C(=O)CC(=O)[N]C1=O + hydrogen atom, [H]   5.200
N-H   [NH]C(=O)N1C(=O)CC(=O)NC1=O + hydrogen atom, [H]  4.943
C-N   amino radical, [NH2] + O=[C]N1C(=O)CC(=O)NC1=O    4.403
C-N   N[C]=O + O=C1CC(=O)NC(=O)[N]1                     4.292
C-H   NC(=O)N1C(=O)[CH]C(=O)NC1=O + hydrogen atom, [H]  3.990

NCN1C(=O)CC(=O)NC1=O

bond  radicals formed                                 enthalpy of homolysis (eV)
N-H   NCN1C(=O)CC(=O)[N]C1=O + hydrogen atom, [H]     5.173
N-H   [NH]CN1C(=O)CC(=O)NC1=O + hydrogen atom, [H]    4.485
C-N   [CH2]N + O=C1CC(=O)NC(=O)[N]1                   4.459
C-H   N[CH]N1C(=O)CC(=O)NC1=O + hydrogen atom, [H]    4.106
C-H   NCN1C(=O)[CH]C(=O)NC1=O + hydrogen atom, [H]    3.974
C-N   amino radical, [NH2] + [CH2]N1C(=O)CC(=O)NC1=O  3.754

Nc1ccc(N2C(=O)CC(=O)NC2=O)cc1

bond  radicals formed                                        enthalpy of homolysis (eV)
N-H   Nc1ccc(N2C(=O)CC(=O)[N]C2=O)cc1 + hydrogen atom, [H]   5.127
C-N   Nc1cc[c]cc1 + O=C1CC(=O)NC(=O)[N]1                     5.049
C-H   Nc1c[c]c(N2C(=O)CC(=O)NC2=O)cc1 + hydrogen atom, [H]   4.948
C-H   Nc1[c]cc(N2C(=O)CC(=O)NC2=O)cc1 + hydrogen atom, [H]   4.933
C-N   amino radical, [NH2] + O=C1CC(=O)N(c2cc[c]cc2)C(=O)N1  4.556
N-H   [NH]c1ccc(N2C(=O)CC(=O)NC2=O)cc1 + hydrogen atom, [H]  3.982
C-H   Nc1ccc(N2C(=O)[CH]C(=O)NC2=O)cc1 + hydrogen atom, [H]  3.963

O=C(O)CN1C(=O)CC(=O)NC1=O

bond  radicals formed                                    enthalpy of homolysis (eV)
N-H   O=C(O)CN1C(=O)CC(=O)[N]C1=O + hydrogen atom, [H]   5.200
O-H   [O]C(=O)CN1C(=O)CC(=O)NC1=O + hydrogen atom, [H]   4.857
C-O   O=[C]CN1C(=O)CC(=O)NC1=O + hydroxyl radical, [OH]  4.789
C-N   [CH2]C(=O)O + O=C1CC(=O)NC(=O)[N]1                 4.395
C-H   O=C(O)[CH]N1C(=O)CC(=O)NC1=O + hydrogen atom, [H]  4.220
C-H   O=C(O)CN1C(=O)[CH]C(=O)NC1=O + hydrogen atom, [H]  3.982
C-C   O=[C]O + [CH2]N1C(=O)CC(=O)NC1=O                   3.846